Acidities (calculated, isolated molecules, 298.15 K, from a machine-learned potential, ±2 kJ/mol):

C=CC(C=O)OC(C)=O:

ion formed             atom  deprotonation enthalpy (kJ/mol)
C=C[C-](C=O)OC(C)=O    C     1432
C=CC(C=O)OC([CH2-])=O  C     1505

O=C(O)N1CCC(C2CC2)CC1=O:

ion formed                  atom  deprotonation enthalpy (kJ/mol)
O=C([O-])N1CCC(C2CC2)CC1=O  O     1445

O=Cc1cc(C2CC2)n[nH]1:

ion formed            atom  deprotonation enthalpy (kJ/mol)
O=Cc1cc(C2CC2)n[n-]1  N     1419

NC(=O)C1CCC(C(=O)O)CC1:

ion formed                  atom  deprotonation enthalpy (kJ/mol)
NC(=O)C1CCC(C(=O)[O-])CC1   O     1405
[NH-]C(=O)C1CCC(C(=O)O)CC1  N     1490
NC(=O)C1CC[C-](C(=O)O)CC1   C     1522
NC(=O)[C-]1CCC(C(=O)O)CC1   C     1552

CCOC(=O)C(N)C(N)=O:

ion formed              atom  deprotonation enthalpy (kJ/mol)
CCOC(=O)[C-](N)C(N)=O   C     1451
CCOC(=O)C(N)C([NH-])=O  N     1472
CCOC(=O)C([NH-])C(N)=O  N     1561

O=C(NC(C(=O)O)[N+](=O)[O-])c1ccccc1:

ion formed                              atom  deprotonation enthalpy (kJ/mol)
O=C(NC(C(=O)[O-])[N+](=O)[O-])c1ccccc1  O     1327
O=C([N-]C(C(=O)O)[N+](=O)[O-])c1ccccc1  N     1342
O=C(N[C-](C(=O)O)[N+](=O)[O-])c1ccccc1  C     1343

OCc1ccc2ccc(Cl)nc2c1:

ion formed               atom  deprotonation enthalpy (kJ/mol)
[O-]Cc1ccc2ccc(Cl)nc2c1  O     1516